Molecules relaxed and distorted: calculated positions (Å); atoms in the order of the SMILES, hydrogens last

C#CCC/C=C/P(C)C:

Relaxed:
Positions:
C1 2.434 -4.163 1.923
C2 1.681 -3.224 1.855
C3 0.794 -2.069 1.743
C4 1.343 -1.015 0.772
C5 0.457 0.189 0.711
C6 -0.157 0.631 -0.391
P7 -1.209 2.107 -0.383
C8 -2.678 1.424 -1.253
C9 -0.452 3.006 -1.798
H10 3.090 -4.994 1.990
H11 -0.189 -2.398 1.406
H12 0.657 -1.623 2.730
H13 1.452 -1.453 -0.219
H14 2.340 -0.722 1.110
H15 0.306 0.729 1.642
H16 -0.011 0.094 -1.329
H17 -3.356 2.239 -1.504
H18 -3.204 0.736 -0.594
H19 -2.402 0.901 -2.170
H20 0.529 3.379 -1.508
H21 -1.077 3.860 -2.057
H22 -0.345 2.368 -2.677

13.5 kcal/mol higher:
Positions:
C1 2.434 -4.163 1.923
C2 1.681 -3.224 1.855
C3 0.794 -2.069 1.743
C4 1.356 -1.067 0.654
C5 0.457 0.189 0.711
C6 -0.157 0.631 -0.391
P7 -1.209 2.107 -0.383
C8 -2.678 1.424 -1.253
C9 -0.452 3.006 -1.798
H10 3.090 -4.994 1.990
H11 -0.189 -2.398 1.406
H12 0.657 -1.623 2.730
H13 1.452 -1.453 -0.219
H14 2.340 -0.722 1.110
H15 0.306 0.729 1.642
H16 -0.011 0.094 -1.329
H17 -3.356 2.239 -1.504
H18 -3.204 0.736 -0.594
H19 -2.402 0.901 -2.170
H20 0.529 3.379 -1.508
H21 -1.077 3.860 -2.057
H22 -0.345 2.368 -2.677

N#C/C(CC(=O)O)=N\O:

Relaxed:
Positions:
N1 2.655 -0.865 0.814
C2 1.581 -0.435 0.822
C3 0.218 0.025 0.810
C4 -0.735 -0.543 -0.189
C5 -0.394 -0.113 -1.596
O6 0.463 0.671 -1.892
O7 -1.195 -0.722 -2.488
N8 -0.224 0.899 1.635
O9 0.755 1.335 2.502
H10 -0.740 -1.633 -0.152
H11 -1.741 -0.199 0.046
H12 -0.934 -0.395 -3.359
H13 0.291 1.977 3.046

5.0 kcal/mol higher:
Positions:
N1 2.655 -0.865 0.814
C2 1.581 -0.435 0.822
C3 0.218 0.025 0.810
C4 -0.735 -0.543 -0.189
C5 -0.394 -0.113 -1.596
O6 0.463 0.671 -1.892
O7 -1.195 -0.722 -2.488
N8 -0.224 0.899 1.635
O9 0.719 1.386 2.545
H10 -0.740 -1.633 -0.152
H11 -1.741 -0.199 0.046
H12 -0.934 -0.395 -3.359
H13 0.291 1.977 3.046

C[Si](C)(C)c1ccc(OC(F)(F)F)s1:

Relaxed:
Positions:
C1 -0.368 -1.157 -2.792
Si2 0.285 0.324 -1.866
C3 2.108 0.560 -2.179
C4 -0.644 1.865 -2.356
C5 0.024 -0.010 -0.049
C6 -0.706 -1.021 0.527
C7 -0.730 -1.007 1.950
C8 -0.002 0.040 2.428
O9 0.265 0.448 3.716
C10 -0.329 -0.220 4.730
F11 0.053 0.354 5.853
F12 0.025 -1.503 4.767
F13 -1.657 -0.175 4.657
S14 0.702 0.991 1.186
H15 -1.431 -1.306 -2.603
H16 0.160 -2.067 -2.508
H17 -0.240 -1.015 -3.866
H18 2.497 1.408 -1.612
H19 2.674 -0.324 -1.884
H20 2.302 0.750 -3.235
H21 -1.714 1.746 -2.179
H22 -0.498 2.091 -3.413
H23 -0.307 2.727 -1.779
H24 -1.218 -1.773 -0.056
H25 -1.249 -1.725 2.563

8.2 kcal/mol higher:
Positions:
C1 -0.368 -1.114 -2.803
Si2 0.279 0.292 -1.859
C3 2.087 0.552 -2.171
C4 -0.632 1.909 -2.310
C5 0.007 -0.021 -0.067
C6 -0.727 -1.011 0.554
C7 -0.748 -0.974 1.978
C8 -0.024 0.050 2.474
O9 0.267 0.446 3.712
C10 -0.338 -0.216 4.728
F11 0.027 0.366 5.863
F12 0.053 -1.522 4.780
F13 -1.669 -0.163 4.688
S14 0.678 0.999 1.175
H15 -1.418 -1.289 -2.613
H16 0.146 -2.095 -2.513
H17 -0.253 -1.004 -3.921
H18 2.518 1.401 -1.652
H19 2.679 -0.343 -1.876
H20 2.298 0.724 -3.267
H21 -1.716 1.780 -2.172
H22 -0.473 2.069 -3.375
H23 -0.282 2.760 -1.800
H24 -1.225 -1.790 -0.045
H25 -1.221 -1.716 2.569

CC(=O)C/C=N/OC(=O)CCC(=O)O:

114.6 kcal/mol higher:
Positions:
C1 -5.337 0.542 0.301
C2 -3.917 0.732 0.868
O3 -3.735 0.974 1.939
C4 -2.974 0.800 -0.238
C5 -1.489 0.829 0.058
N6 -0.604 -0.017 -0.229
O7 0.447 0.270 0.356
C8 1.416 -0.647 0.205
O9 1.441 -1.418 -0.799
C10 2.715 -0.416 0.918
C11 3.791 -1.153 0.323
C12 4.311 -0.570 -0.981
O13 3.940 0.525 -1.575
O14 5.114 -1.367 -1.766
H15 -5.692 1.132 -0.610
H16 -6.205 0.618 1.007
H17 -5.380 -0.614 -0.073
H18 -3.155 1.819 -0.899
H19 -2.963 0.142 -1.181
H20 -1.213 1.675 0.901
H21 2.898 0.723 0.775
H22 2.512 -0.623 2.147
H23 4.765 -0.965 0.942
H24 3.620 -2.128 0.278
H25 5.470 -0.949 -2.444

Relaxed:
Positions:
C1 -5.393 0.463 0.215
C2 -4.000 0.757 0.704
O3 -3.740 0.904 1.877
C4 -2.927 0.861 -0.366
C5 -1.556 0.911 0.212
N6 -0.707 0.059 -0.205
O7 0.520 0.277 0.469
C8 1.497 -0.586 0.067
O9 1.379 -1.426 -0.773
C10 2.740 -0.318 0.878
C11 3.923 -1.082 0.325
C12 4.340 -0.553 -1.020
O13 3.982 0.491 -1.499
O14 5.204 -1.381 -1.634
H15 -5.657 1.120 -0.612
H16 -6.102 0.578 1.029
H17 -5.429 -0.561 -0.159
H18 -3.129 1.774 -0.936
H19 -3.010 0.029 -1.065
H20 -1.310 1.644 0.972
H21 2.928 0.754 0.881
H22 2.535 -0.616 1.907
H23 4.784 -0.996 0.989
H24 3.700 -2.143 0.221
H25 5.427 -0.965 -2.477

FC/N=C/C=C\C1CC1:

Relaxed:
Positions:
F1 -2.353 -3.052 1.472
C2 -1.656 -2.737 0.311
N3 -1.001 -1.477 0.330
C4 -1.093 -0.744 1.372
C5 -0.471 0.573 1.511
C6 0.334 1.213 0.646
C7 0.804 0.760 -0.665
C8 2.163 1.240 -1.127
C9 0.933 1.803 -1.756
H10 -0.913 -3.520 0.165
H11 -2.376 -2.748 -0.506
H12 -1.669 -1.081 2.232
H13 -0.699 1.075 2.442
H14 0.690 2.195 0.946
H15 0.498 -0.227 -0.967
H16 2.719 1.872 -0.450
H17 2.758 0.544 -1.696
H18 0.654 2.814 -1.504
H19 0.680 1.495 -2.759

6.0 kcal/mol higher:
Positions:
F1 -2.316 -3.020 1.488
C2 -1.661 -2.730 0.315
N3 -0.988 -1.471 0.334
C4 -1.124 -0.749 1.382
C5 -0.466 0.581 1.523
C6 0.331 1.212 0.662
C7 0.817 0.747 -0.659
C8 2.193 1.282 -1.108
C9 0.955 1.791 -1.731
H10 -0.916 -3.502 0.140
H11 -2.403 -2.736 -0.503
H12 -1.648 -1.057 2.232
H13 -0.714 1.106 2.460
H14 0.689 2.217 0.955
H15 0.519 -0.227 -0.964
H16 2.718 1.854 -0.414
H17 2.766 0.506 -1.707
H18 0.683 2.811 -1.493
H19 0.686 1.506 -2.789

O=C(CCO)CC(=O)Cc1ccccc1:

14.6 kcal/mol higher:
Positions:
O1 2.036 -1.201 -0.262
C2 0.919 -1.558 -0.597
C3 -0.124 -1.945 0.297
C4 0.150 -1.770 1.793
O5 1.287 -2.466 2.248
C6 0.581 -1.528 -2.073
C7 -0.302 -0.287 -2.411
O8 -1.413 -0.401 -2.890
C9 0.269 1.102 -2.036
C10 -0.173 1.484 -0.654
C11 -1.480 1.454 -0.255
C12 -1.843 1.794 1.004
C13 -0.925 2.142 1.983
C14 0.399 2.179 1.611
C15 0.795 1.819 0.315
H16 -1.078 -1.577 0.016
H17 -0.230 -3.116 0.134
H18 -0.687 -2.112 2.431
H19 0.340 -0.707 1.906
H20 2.036 -2.178 1.721
H21 1.484 -1.430 -2.637
H22 0.045 -2.347 -2.403
H23 1.365 1.060 -2.091
H24 -0.125 1.785 -2.746
H25 -2.246 1.159 -1.007
H26 -2.899 1.815 1.282
H27 -1.193 2.452 2.964
H28 1.189 2.469 2.359
H29 1.834 1.807 0.035

Relaxed:
Positions:
O1 2.029 -1.209 -0.232
C2 0.929 -1.547 -0.620
C3 -0.150 -2.030 0.316
C4 0.174 -1.759 1.774
O5 1.306 -2.486 2.211
C6 0.570 -1.490 -2.093
C7 -0.291 -0.273 -2.402
O8 -1.393 -0.393 -2.887
C9 0.273 1.084 -2.036
C10 -0.144 1.460 -0.628
C11 -1.492 1.458 -0.266
C12 -1.874 1.811 1.022
C13 -0.916 2.176 1.962
C14 0.428 2.180 1.609
C15 0.812 1.817 0.321
H16 -1.093 -1.555 0.029
H17 -0.275 -3.103 0.148
H18 -0.658 -2.078 2.398
H19 0.314 -0.685 1.922
H20 2.047 -2.150 1.697
H21 1.497 -1.421 -2.660
H22 0.006 -2.374 -2.386
H23 1.360 1.075 -2.101
H24 -0.123 1.806 -2.749
H25 -2.238 1.178 -0.998
H26 -2.922 1.806 1.290
H27 -1.215 2.450 2.965
H28 1.179 2.457 2.335
H29 1.859 1.799 0.056

N[C@H]1C(=O)OC[C@H]1CO:

54.9 kcal/mol higher:
Positions:
N1 -1.073 -1.572 -0.292
C2 0.168 -1.028 0.268
C3 1.214 -0.711 -0.971
O4 1.392 -1.318 -2.022
O5 1.990 0.403 -0.750
C6 1.449 1.086 0.455
C7 0.063 0.521 0.780
C8 -0.925 1.257 -0.114
O9 -2.329 0.849 0.169
H10 -1.240 -2.336 0.342
H11 -0.648 -2.189 -1.256
H12 0.870 -1.583 0.884
H13 2.150 0.643 1.262
H14 1.488 2.190 0.447
H15 -0.335 0.338 1.780
H16 -1.021 2.413 0.303
H17 -0.642 1.202 -1.127
H18 -2.302 -0.082 -0.232

Relaxed:
Positions:
N1 -0.976 -1.619 -0.349
C2 0.214 -0.956 0.158
C3 1.201 -0.722 -0.975
O4 1.334 -1.396 -1.956
O5 1.922 0.384 -0.725
C6 1.453 1.005 0.493
C7 0.045 0.457 0.723
C8 -0.993 1.272 -0.039
O9 -2.304 0.806 0.180
H10 -1.327 -2.289 0.321
H11 -0.721 -2.131 -1.187
H12 0.754 -1.565 0.893
H13 2.139 0.742 1.297
H14 1.478 2.080 0.332
H15 -0.213 0.452 1.781
H16 -0.961 2.304 0.309
H17 -0.747 1.280 -1.108
H18 -2.301 -0.101 -0.153